Isomers of C10H11NOS, calculated (gas phase, 298.15 K, ±2 kJ/mol)

| isomer | ΔH relative to the lowest isomer listed (kJ/mol) |
| --- | --- |
| C=C[C@@H](S)NC(=O)c1ccccc1 | 56.4 |
| O=C1C[C@@H](c2ccccc2)CN1S | 41.3 |
| O=C1C[C@@H](S)CN1c1ccccc1 | 0.0 |
| C=Cc1cccc(C(=O)NCS)c1 | 45.0 |
| C=CCNC(=O)c1cccc(S)c1 | 59.8 |
| NC(=O)C/C=C/c1cccc(S)c1 | 23.2 |